# Reaction thermochemistry (calculated, gas phase, 298.15 K, from a machine-learned potential, ±3 kJ/mol)

reaction	type	reaction enthalpy (kJ/mol)
N#Cc1cc(C=O)no1 + NO ⇌ N#Cc1cc(C=NO)no1 + O	oxime formation	-66
N#Cc1cc(C=O)no1 + O[N+](=O)[O-] ⇌ N#Cc1onc(C=O)c1[N+](=O)[O-] + O	nitration of the aromatic ring with nitric acid	-55